A relaxed molecule: calculated positions (Å); atoms in no particular order

{"atoms": ["S", "H", "C", "C", "C", "H", "H", "H", "F", "S", "H", "F", "F", "O", "C", "C"],
 "positions": [[1.801, -0.446, 0.892], [-0.918, 0.312, 2.078], [-3.366, -1.783, 1.945], [-1.161, -0.435, 1.326], [-2.379, -1.151, 1.667], [2.734, 0.052, -1.226], [1.577, -1.307, -1.321], [-1.249, 0.044, 0.354], [1.941, 1.887, -2.634], [0.21, -1.651, 1.26], [-4.245, -2.326, 2.19], [1.582, 2.393, -0.584], [-0.043, 2.438, -2.0], [0.707, 0.51, -1.399], [1.046, 1.785, -1.646], [1.763, -0.323, -0.904]]}

Bonds of each atom but hydrogen, with their lengths:
S1: S10 2.029, C16 1.801
C3: C5 1.205, H11 1.062
C4: H2 1.087, C5 1.453, H8 1.087, S10 1.834
C5: C3 1.205, C4 1.453
F9: C15 1.337
S10: S1 2.029, C4 1.834
F12: C15 1.336
F13: C15 1.318
O14: C15 1.342, C16 1.433
C15: F9 1.337, F12 1.336, F13 1.318, O14 1.342
C16: S1 1.801, H6 1.090, H7 1.085, O14 1.433

Triple bond: C3#C5

SMILES: C#CCSSCOC(F)(F)F

Atoms in the order of the SMILES: C3, C5, C4, S10, S1, C16, O14, C15, F13, F9, F12